Effects of one substituent, computed (gas phase, 298.15 K, machine-learned potential, ±0.5 kcal/mol)

Bond dissociation enthalpy:

substituent,molecule,product,bond dissociation enthalpy (kcal/mol)
bromo,O=CC1CCN(Br)C1,O=C[C]1CCN(Br)C1 + [H],87.3
methylsulfonyl,CS(=O)(=O)N1CCC(C=O)C1,CS(=O)(=O)N1CC[C](C=O)C1 + [H],89.6
isopropyl,CC(C)N1CCC(C=O)C1,CC(C)N1CC[C](C=O)C1 + [H],86.4
dimethylamino,CN(C)N1CCC(C=O)C1,CN(C)N1CC[C](C=O)C1 + [H],86.9
aminomethyl,NCN1CCC(C=O)C1,NCN1CC[C](C=O)C1 + [H],86.6
fluoro,O=CC1CCN(F)C1,O=C[C]1CCN(F)C1 + [H],87.9
acetyl,CC(=O)N1CCC(C=O)C1,CC(=O)N1CC[C](C=O)C1 + [H],89.3
methoxycarbonyl,COC(=O)N1CCC(C=O)C1,COC(=O)N1CC[C](C=O)C1 + [H],88.4
mercapto,O=CC1CCN(S)C1,O=C[C]1CCN(S)C1 + [H],87.2
acetoxy,CC(=O)ON1CCC(C=O)C1,CC(=O)ON1CC[C](C=O)C1 + [H],88.3
cyano,N#CN1CCC(C=O)C1,N#CN1CC[C](C=O)C1 + [H],88.0
methyl,CN1CCC(C=O)C1,CN1CC[C](C=O)C1 + [H],86.9

Oxidation of the C(=O)-H group with hydrogen peroxide with OO:

substituent,molecule,product,reaction enthalpy (kcal/mol)
trimethylsilyl,C[Si](C)(C)C(C=O)CC#N,C[Si](C)(C)C(CC#N)C(=O)O + O,-87.7
vinyl,C=CC(C=O)CC#N,C=CC(CC#N)C(=O)O + O,-87.4
H,N#CCCC=O,N#CCCC(=O)O + O,-88.4
phenoxy,N#CCC(C=O)Oc1ccccc1,N#CCC(Oc1ccccc1)C(=O)O + O,-86.6
4-pyridyl,N#CCC(C=O)c1ccncc1,N#CCC(C(=O)O)c1ccncc1 + O,-87.6
acetamido,CC(=O)NC(C=O)CC#N,CC(=O)NC(CC#N)C(=O)O + O,-88.3

Proton affinity:

substituent,molecule,product,proton affinity (kcal/mol)
isopropyl,CC(C)c1ncccc1Cl,CC(C)c1[nH+]cccc1Cl,224.2
aminomethyl,NCc1ncccc1Cl,NCc1[nH+]cccc1Cl,230.1
hydroxy,Oc1ncccc1Cl,Oc1[nH+]cccc1Cl,216.4
ethyl,CCc1ncccc1Cl,CCc1[nH+]cccc1Cl,223.4
acetyl,CC(=O)c1ncccc1Cl,CC(=O)c1[nH+]cccc1Cl,220.5
ethynyl,C#Cc1ncccc1Cl,C#Cc1[nH+]cccc1Cl,218.5
carboxy,O=C(O)c1ncccc1Cl,O=C(O)c1[nH+]cccc1Cl,215.6
nitro,O=[N+]([O-])c1ncccc1Cl,O=[N+]([O-])c1[nH+]cccc1Cl,204.2
mercapto,Sc1ncccc1Cl,Sc1[nH+]cccc1Cl,216.1
dimethylamino,CN(C)c1ncccc1Cl,CN(C)c1[nH+]cccc1Cl,226.1
H,3-chloropyridine (Clc1cccnc1),Clc1ccc[nH+]c1,216.7
methoxycarbonyl,COC(=O)c1ncccc1Cl,COC(=O)c1[nH+]cccc1Cl,222.3